Calculated geometry (gas phase, Å, at the energy minimum)

CN(c1ccccc1)[C@]1(C)CO[C@@H]1S(=O)(=O)N[C@@H]1CCCCN1, C16H25N3O3S:

48
CN(c1ccccc1)[C@]1(C)CO[C@@H]1S(=O)(=O)N[C@@H]1CCCCN1
O -1.925 0.387 -1.120
C -3.428 -2.938 3.306
C 2.000 2.137 0.105
C 1.113 0.230 -1.926
H -1.037 -3.876 0.983
H -1.984 -2.030 -0.118
H 3.184 0.298 -1.262
N -1.702 -1.365 0.588
H -1.443 -0.290 2.995
C -1.137 -1.911 1.853
H 2.965 0.270 -3.014
C 2.591 -0.126 -2.069
N 0.846 1.656 -1.989
H -2.949 -3.324 4.209
H -0.230 1.505 -3.767
C 1.659 2.499 -1.207
H 3.242 5.504 -1.284
C 0.510 2.153 -3.310
H 1.113 -0.987 0.007
S -1.063 -0.026 -0.062
O -0.724 0.839 1.025
H 1.905 4.046 -2.694
H -0.856 -3.814 2.735
H -3.425 -0.921 4.074
H 3.012 2.663 1.905
H -0.059 -1.738 1.859
H -3.061 -4.765 2.197
H 3.834 4.840 1.032
C 2.778 2.968 0.894
H -3.670 -1.040 2.328
C -2.904 -3.692 2.088
C 0.471 -0.627 -0.800
C -1.417 -3.407 1.893
H -3.466 -3.379 1.204
H -0.694 -0.305 -3.115
C 2.899 4.561 -0.883
O 0.127 -1.643 -1.741
C 3.235 4.191 0.410
H 0.800 -1.139 -3.683
C 0.279 -0.696 -2.836
C -3.115 -1.457 3.178
H -4.503 -3.083 3.410
H 1.621 1.221 0.531
H 2.717 -1.208 -2.072
N -1.672 -1.275 3.027
C 2.128 3.727 -1.689
H 1.376 2.230 -3.979
H 0.060 3.138 -3.216

Rotational constants (GHz): 0.488, 0.144, 0.126

CN(c1ccccc1)[C@]12CCC[C@@H]1CO2, C13H17NO:

32
CN(c1ccccc1)[C@]12CCC[C@@H]1CO2
H -0.768 2.431 -0.806
H 0.058 -0.696 3.046
C 1.168 -0.653 -3.846
H -0.271 -1.981 -0.093
H -2.416 -1.341 0.663
H -2.218 0.768 1.698
C 0.284 0.156 -1.316
C 0.286 -0.180 1.072
H -0.828 2.319 0.948
C -1.707 -1.372 1.486
H 1.526 0.992 3.519
C -0.074 -0.041 -3.699
H 2.170 -0.578 -0.603
C -0.249 0.160 2.439
C 1.535 -0.444 -1.467
H -2.287 -0.117 3.230
C -0.249 -1.599 0.924
H 0.318 -2.286 1.549
C 0.984 1.075 2.581
C -0.259 2.031 0.067
H -0.707 0.114 -4.562
C -1.747 -0.012 2.291
N -0.211 0.577 -0.047
C 1.964 -0.856 -2.726
H -1.494 0.800 -2.323
H 2.933 -1.325 -2.828
H -1.988 -2.199 2.136
H 0.739 2.478 0.117
C -0.516 0.353 -2.444
H 0.893 2.117 2.289
O 1.622 0.281 1.527
H 1.508 -0.968 -4.822

Rotational constants (GHz): 1.242, 0.432, 0.412